**Conformers, calculated (gas phase, atoms numbered as in the SMILES, hydrogens last, machine-learned potential, ±0.1 kcal/mol)**

Nc1ccc2ccc(C=O)nc2c1

conformer: shape | energy above the lowest (kcal/mol)
1: H14-N1-C2-C3 -28°; C7-C8-C9-O10 0° | 0.00
2: H14-N1-C2-C3 -161°; C7-C8-C9-O10 180° | 4.84

O=C(CCO)C[C@H](O)C(F)(F)F

1: O1-C2-C3-C4 0°; C2-C3-C4-O5 -63°; C3-C4-O5-H17 70°; O1-C2-C6-C7 -51°; C2-C6-C7-O8 57°; hydrogen bond O5-H···O1 2.23 Å; hydrogen bond O8-H···O1 1.94 Å | 0.00
2: O1-C2-C3-C4 -4°; C2-C3-C4-O5 65°; C3-C4-O5-H17 -68°; O1-C2-C6-C7 -42°; C2-C6-C7-O8 54°; hydrogen bond O5-H···O1 2.23 Å; hydrogen bond O8-H···O1 1.91 Å | 0.33
3: O1-C2-C3-C4 2°; C2-C3-C4-O5 -180°; C3-C4-O5-H17 180°; O1-C2-C6-C7 6°; C2-C6-C7-O8 -63°; hydrogen bond O8-H···O1 2.09 Å | 1.76
4: O1-C2-C3-C4 -148°; C2-C3-C4-O5 59°; C3-C4-O5-H17 178°; O1-C2-C6-C7 0°; C2-C6-C7-O8 -61°; hydrogen bond O8-H···O1 2.11 Å | 1.95
5: O1-C2-C3-C4 1°; C2-C3-C4-O5 -179°; C3-C4-O5-H17 -177°; O1-C2-C6-C7 -47°; C2-C6-C7-O8 55°; hydrogen bond O8-H···O1 1.91 Å | 2.11

CC[C@H](Br)CCCC#N

1: C1-C2-C3-Br4 -64°; C2-C3-C5-C6 179°; C3-C5-C6-C7 52°; C5-C6-C7-C8 53° | 0.00
2: C1-C2-C3-Br4 -64°; C2-C3-C5-C6 -174°; C3-C5-C6-C7 178°; C5-C6-C7-C8 -61° | 0.47
3: C1-C2-C3-Br4 -172°; C2-C3-C5-C6 179°; C3-C5-C6-C7 51°; C5-C6-C7-C8 52° | 0.54
4: C1-C2-C3-Br4 68°; C2-C3-C5-C6 -170°; C3-C5-C6-C7 -180°; C5-C6-C7-C8 -61° | 0.99
5: C1-C2-C3-Br4 -68°; C2-C3-C5-C6 57°; C3-C5-C6-C7 177°; C5-C6-C7-C8 61° | 1.04